Computed geometry and vibrations (isolated molecules, Å, at the energy minimum)

O=C(O)C1(/C=C/N2C[C@H](S)[C@H]3COCO[C@H]32)CSC1, C12H17NO4S2:

Frequencies (harmonic, cm-1): 16, 27, 47, 62, 70, 82, 92, 117, 153, 160, 171, 219, 224, 259, 278, 296, 318, 337, 366, 397, 428, 439, 502, 515, 542, 569, 594, 601, 619, 705, 714, 726, 750, 780, 800, 812, 825, 889, 891, 900, 924, 929, 945, 956, 964, 983, 1002, 1029, 1060, 1070, 1073, 1102, 1115, 1127, 1143, 1172, 1192, 1209, 1210, 1218, 1221, 1238, 1245, 1282, 1287, 1294, 1316, 1325, 1326, 1342, 1357, 1363, 1374, 1386, 1395, 1404, 1426, 1440, 1475, 1497, 1504, 1522, 1529, 1708, 1812, 2710, 2956, 3000, 3018, 3024, 3050, 3069, 3077, 3083, 3109, 3118, 3157, 3157, 3161, 3172, 3175, 3774
Zero-point energy: 7.848 eV
Entropy at 298.15 K (vibrations below 60 cm^-1 counted as 60): 589.0 J/(mol K)
Rotational constants (GHz): 0.591, 0.142, 0.125

36
C12H17NO4S2
H 0.1009 1.0763 2.1735
C -2.3176 1.7282 0.4540
H -2.8400 1.2781 1.3024
H 1.9498 -0.4250 1.1173
C -0.0214 1.3448 1.1232
O -2.7269 2.9424 -1.6003
C -1.7072 0.6100 -0.3841
H 3.7998 -1.0895 -0.9484
H 1.1746 -3.8855 -1.1729
C -2.3416 1.7954 -2.2998
H -0.3790 4.2200 2.3914
O -1.2931 1.1194 -1.6588
C 2.1701 -3.2828 1.1446
C -3.2850 2.5831 -0.3472
H 2.8588 -3.5688 2.8530
H 4.4593 -2.1968 0.2911
O 1.4245 -4.2214 1.2258
H -2.3823 -0.2359 -0.5498
H 0.9541 1.6418 0.7268
C 3.6920 -2.0574 -0.4632
H -3.5114 3.5086 0.1772
H -0.7442 3.1491 0.1624
H -3.2061 1.1236 -2.4112
C -1.0618 2.4597 0.9412
S -1.4439 3.4128 2.4324
N -0.5701 0.2240 0.3715
H -0.2678 -1.5036 -0.7217
C 1.4666 -1.0756 0.3988
H -1.9730 2.1112 -3.2693
H -4.2190 2.0323 -0.5087
O 3.0142 -2.9374 2.1396
S 3.5619 -3.4025 -1.7005
C 1.8123 -3.0178 -1.3076
C 0.2187 -0.8307 -0.0257
C 2.2338 -2.2996 -0.0151
H 1.3998 -2.3305 -2.0423

O=C(O)C1(/C=C/N2C[C@H](S)[C@H]3COCO[C@@H]32)CSC1, C12H17NO4S2:

Frequencies (harmonic, cm-1): 17, 29, 49, 62, 85, 86, 98, 114, 145, 167, 189, 204, 231, 262, 274, 316, 318, 359, 377, 387, 409, 452, 492, 504, 515, 544, 573, 587, 602, 640, 702, 714, 745, 779, 800, 825, 831, 877, 889, 914, 922, 938, 966, 979, 984, 1002, 1018, 1034, 1074, 1082, 1091, 1103, 1121, 1141, 1156, 1186, 1197, 1203, 1211, 1218, 1225, 1237, 1249, 1251, 1286, 1302, 1315, 1324, 1334, 1341, 1354, 1361, 1374, 1392, 1402, 1420, 1433, 1446, 1475, 1497, 1509, 1519, 1526, 1708, 1813, 2704, 2881, 2973, 2998, 3024, 3049, 3064, 3078, 3080, 3085, 3132, 3157, 3163, 3170, 3170, 3179, 3771
Zero-point energy: 7.845 eV
Entropy at 298.15 K (vibrations below 60 cm^-1 counted as 60): 587.2 J/(mol K)
Rotational constants (GHz): 0.547, 0.142, 0.124

36
C12H17NO4S2
H 1.0173 1.1511 -3.1519
O 2.2697 3.6406 -0.6000
H 3.5178 -0.2196 -2.5164
H -1.9294 -2.5741 0.7189
C -3.8077 -0.5509 -0.5641
H -0.2035 0.7230 -1.3699
S -0.8438 -2.9197 3.3575
O -2.4395 -0.6675 -0.9089
C 1.7374 0.4145 -0.5989
H 2.3630 -0.1139 0.1101
H -3.9271 -2.3020 2.1866
C -2.0681 -1.6321 1.2562
H -4.3749 -0.6902 -1.4764
C -3.5369 -1.4872 1.5833
H 0.7963 -2.1710 1.1781
C 2.8402 2.5842 -0.6435
H -3.9818 0.4464 -0.1370
H 1.2259 2.8623 -2.6538
H 0.0846 -2.4284 4.1857
N -0.2930 -0.6902 0.1267
C 0.4139 0.2037 -0.6472
C 2.4407 1.3914 -1.4992
H 0.9674 -0.5269 1.8174
C -0.9570 -1.4735 2.2782
H -1.1432 -0.5928 2.8936
O 3.9001 2.2993 0.1435
H -3.7339 -0.5379 2.0964
H 4.6320 0.9960 -1.8260
H -1.9640 0.4552 0.7181
C 0.2676 -1.2354 1.3662
C 3.6569 0.8314 -2.2725
C -1.7080 -0.5306 0.2849
C 1.7036 1.8929 -2.7515
S 3.2673 1.8987 -3.7097
H 4.0479 3.0842 0.6859
O -4.2377 -1.5312 0.3396

O=C(O)C1(/C=C/N2C[C@H](S)[C@@H]3COCO[C@H]32)CSC1, C12H17NO4S2:

Frequencies (harmonic, cm-1): 17, 27, 48, 61, 75, 85, 91, 121, 163, 176, 217, 243, 244, 268, 273, 314, 321, 360, 372, 400, 419, 447, 485, 523, 534, 568, 587, 601, 616, 678, 696, 712, 743, 749, 781, 806, 823, 886, 894, 900, 924, 932, 947, 973, 988, 1002, 1027, 1044, 1072, 1073, 1085, 1101, 1106, 1147, 1162, 1171, 1188, 1209, 1212, 1226, 1235, 1244, 1250, 1264, 1274, 1283, 1317, 1321, 1328, 1339, 1349, 1361, 1381, 1396, 1398, 1424, 1428, 1445, 1476, 1496, 1511, 1520, 1526, 1707, 1804, 2697, 2921, 2974, 3009, 3016, 3048, 3066, 3080, 3082, 3111, 3118, 3162, 3165, 3167, 3168, 3181, 3772
Zero-point energy: 7.856 eV
Entropy at 298.15 K (vibrations below 60 cm^-1 counted as 60): 582.8 J/(mol K)
Rotational constants (GHz): 0.565, 0.144, 0.135

36
C12H17NO4S2
C -1.3344 1.6069 3.1632
H -0.3702 1.3060 -0.6135
H 2.0083 -1.5540 0.6337
C 1.7060 0.9872 -3.6582
C -0.4556 0.1300 1.6854
H 0.5009 -2.1759 -0.0433
H -0.3123 2.6870 -3.1227
O 2.4486 0.2983 -4.3076
C 0.1577 -0.6616 2.8173
C 0.5843 -0.1387 -1.8236
S -0.9489 -3.1051 1.9422
C 0.4784 -1.9893 2.1445
H -2.3399 1.2384 2.9175
H -1.3572 2.6551 3.4360
S -1.1990 1.1599 -4.8860
H 0.3381 -0.8080 -4.9259
C 0.9222 -1.5285 0.7329
H -1.1191 -3.3914 3.2386
H 1.1087 -0.1698 3.0388
H -1.4854 -0.2127 1.4850
O -0.8358 0.9066 4.2700
C -0.6929 1.6749 -3.2010
H 2.9364 2.3790 -3.5656
H -0.3149 -0.9325 4.9343
H 1.1704 -1.0491 -1.8647
H -1.0419 -1.0230 -3.7997
N 0.4282 -0.1594 0.5937
H -1.7253 -0.9238 3.8501
O 2.0398 2.2235 -3.2435
C -0.7325 -0.4978 4.0293
C 0.1743 0.3708 -0.6528
H 1.2713 -2.5358 2.6470
C 0.3454 0.5394 -3.1425
O -0.5124 1.4976 2.0179
C -0.3341 -0.3180 -4.2292
H -1.5073 1.5140 -2.4979

O=C(O)C1(/C=C\N2C[C@H](S)[C@H]3COCO[C@H]32)CSC1, C12H17NO4S2:

Frequencies (harmonic, cm-1): 24, 30, 49, 66, 72, 97, 109, 131, 145, 161, 204, 207, 237, 252, 275, 320, 328, 350, 394, 401, 425, 479, 492, 513, 528, 590, 593, 637, 640, 710, 721, 726, 734, 776, 800, 810, 846, 885, 892, 905, 911, 925, 945, 953, 962, 979, 1016, 1029, 1066, 1068, 1074, 1080, 1103, 1121, 1125, 1155, 1194, 1207, 1214, 1218, 1222, 1234, 1258, 1263, 1272, 1289, 1303, 1314, 1332, 1349, 1364, 1372, 1377, 1386, 1399, 1416, 1438, 1445, 1484, 1500, 1505, 1522, 1523, 1696, 1805, 2690, 2956, 3001, 3026, 3048, 3056, 3072, 3085, 3088, 3102, 3115, 3140, 3156, 3159, 3164, 3190, 3772
Zero-point energy: 7.859 eV
Entropy at 298.15 K (vibrations below 60 cm^-1 counted as 60): 579.8 J/(mol K)
Rotational constants (GHz): 0.537, 0.183, 0.168

36
C12H17NO4S2
C 2.0947 -0.7322 -1.1493
H 2.8370 -3.3698 0.2141
C -4.2075 0.8301 0.4451
O -2.4888 2.2244 2.3833
C 1.1434 -1.4973 -0.2406
H 0.4936 1.2824 0.9003
C -2.1849 2.1878 1.0701
O 1.7894 -1.7897 1.0064
H -4.6294 0.1271 1.1575
H 2.6851 0.6792 0.3421
H -0.0035 1.4065 -0.7848
N 0.0730 -0.5780 -0.0269
H 1.7110 1.8867 -2.5244
C -0.9304 -0.9557 0.8585
H -2.6963 -0.7558 1.8988
C 0.5690 0.8062 -0.0784
O -1.6431 3.1002 0.5027
C 3.0081 -2.4518 0.7965
H -0.7304 -1.8814 1.3841
C -2.5164 0.8566 -1.0990
C 3.4790 -1.3541 -1.1792
S -4.2401 0.2684 -1.2925
H -4.6784 1.8044 0.5596
O 3.9334 -1.6413 0.1343
H 0.7810 -2.4366 -0.6701
C -2.6544 0.8961 0.4391
H -2.1926 3.0840 2.7080
H 1.6781 -0.7108 -2.1590
C -2.0806 -0.3185 1.1250
C 2.0295 0.6646 -0.5281
S 2.6450 2.0007 -1.5712
H -2.3755 1.8448 -1.5290
H 3.4175 -2.6863 1.7727
H 4.1996 -0.6705 -1.6229
H -1.7760 0.1577 -1.4742
H 3.4610 -2.2782 -1.7685

O=C(O)[C@]1(/C=N/O)CO[C@H]2OCCCS[C@@H]21, C9H13NO5S:

Frequencies (harmonic, cm-1): 43, 49, 64, 75, 108, 124, 146, 173, 202, 243, 260, 285, 313, 327, 358, 366, 398, 411, 440, 473, 502, 535, 574, 622, 656, 676, 734, 783, 811, 818, 869, 889, 927, 954, 968, 982, 1016, 1022, 1069, 1088, 1096, 1108, 1121, 1145, 1172, 1177, 1214, 1242, 1250, 1257, 1262, 1290, 1304, 1310, 1322, 1362, 1383, 1386, 1403, 1412, 1437, 1444, 1462, 1494, 1514, 1525, 1701, 1813, 3019, 3024, 3042, 3051, 3058, 3083, 3087, 3114, 3115, 3139, 3141, 3764, 3841
Zero-point energy: 6.226 eV
Entropy at 298.15 K (vibrations below 60 cm^-1 counted as 60): 521.6 J/(mol K)
Rotational constants (GHz): 0.768, 0.344, 0.329

29
C9H13NO5S
N -3.3266 -0.5916 1.4559
C 3.1384 0.3127 -0.5270
H 0.6791 0.8645 -1.4425
H -4.6807 -0.9744 2.6725
O -3.8782 -1.4377 2.4224
H 3.3168 2.3130 0.2698
O 1.3729 1.9047 0.1865
H -1.5262 -2.8111 -2.0427
H 2.8033 -0.1222 -1.4683
O -0.7925 1.9428 -0.4890
C -1.9454 1.1280 -0.2772
H -1.8468 -2.0167 1.3794
S 1.1076 -1.4400 0.3230
H 3.3872 -1.4215 0.7419
H 4.2300 0.3342 -0.5628
H 2.6807 2.2456 -1.3775
C -2.2328 -1.0685 1.0165
H -0.0494 0.3272 1.4563
C -1.4178 -1.0878 -1.3413
O -1.6328 -2.4038 -1.1732
O -1.1966 -0.5890 -2.4116
C -1.4603 -0.3167 -0.0257
H 2.6349 -0.0574 1.5629
C 2.6590 1.7605 -0.3977
H -2.4822 1.4959 0.5929
C 2.6875 -0.5963 0.6168
H -2.5883 1.1790 -1.1532
C -0.0133 -0.0365 0.4265
C 0.3724 1.1630 -0.4341

O=C(O)[C@]1(C[C@@H]2CCCNc3cnccc32)CSc2onnc2C1, C16H18N4O3S:

Frequencies (harmonic, cm-1): 16, 42, 54, 65, 80, 98, 129, 137, 161, 163, 212, 228, 253, 258, 264, 304, 315, 323, 334, 358, 360, 379, 388, 448, 473, 496, 515, 520, 544, 556, 594, 607, 612, 632, 635, 658, 689, 720, 735, 743, 758, 772, 788, 812, 826, 843, 857, 868, 889, 920, 928, 938, 969, 976, 985, 989, 1014, 1043, 1080, 1093, 1099, 1124, 1138, 1142, 1157, 1178, 1187, 1204, 1218, 1224, 1233, 1249, 1262, 1274, 1290, 1302, 1308, 1319, 1325, 1333, 1335, 1377, 1382, 1385, 1391, 1398, 1407, 1414, 1436, 1443, 1475, 1480, 1489, 1494, 1497, 1500, 1513, 1534, 1612, 1614, 1642, 1807, 2981, 3023, 3035, 3040, 3042, 3047, 3069, 3082, 3088, 3093, 3106, 3112, 3141, 3143, 3165, 3186, 3570, 3753
Zero-point energy: 9.132 eV
Entropy at 298.15 K (vibrations below 60 cm^-1 counted as 60): 604.7 J/(mol K)
Rotational constants (GHz): 0.421, 0.165, 0.151

42
C16H18N4O3S
H -2.2113 -2.8875 0.1209
H -0.8332 -4.1042 -1.0810
H 0.9599 0.3796 -1.6586
H 0.1308 -3.9865 0.3907
C -0.7762 2.3266 -1.6587
C 1.6678 3.0162 -1.9551
N -1.6642 -1.3356 3.5494
C -0.3088 1.5622 -0.3953
H 0.3722 -2.2085 -2.0711
H -0.5681 -0.3773 -1.2219
C -0.3032 -3.4066 -0.4336
H 1.2379 0.1813 2.8211
H 0.9009 1.9733 1.3684
N 1.5465 3.6157 -4.0829
C 0.3594 -0.4302 2.6567
C -1.0035 -1.8000 1.2685
H -2.7649 -2.5077 2.2677
H -1.4376 3.1473 -1.3691
C 1.7070 -1.8263 -0.4133
C 0.3964 2.8497 -2.4069
H 2.1959 -2.4042 0.3752
H 1.4306 -3.5407 -1.6543
C 0.8103 -2.7480 -1.2304
N 0.4097 3.2440 -3.7233
C -0.5408 -0.6277 3.6932
O -1.6181 1.9361 1.5937
H 0.2441 3.4079 0.5976
N -1.3011 -2.4564 0.0680
H -2.4636 1.7037 2.0009
H 2.4985 -1.4445 -1.0622
C 1.0135 -0.6174 0.2330
O -2.5224 0.6924 -0.0318
H -0.3662 -0.1922 4.6680
O 2.4398 3.4834 -2.9263
C -1.8617 -1.9141 2.3674
H 1.8162 0.0043 0.6372
C 0.1250 -0.9794 1.3976
S 2.2947 2.6650 -0.3871
H -1.3606 1.6519 -2.2828
C 0.6744 2.4269 0.4067
C -1.5938 1.3248 0.3956
C 0.2678 0.2026 -0.8319